# Bond dissociation enthalpy by substituent, computed (gas phase, 298.15 K, ±2 kJ/mol)

substituent	molecule	product	bond dissociation enthalpy (kJ/mol)
H	O=CCC(=O)C1CCC1	O=C[CH]C(=O)C1CCC1 + [H]	377
dihydroxyboryl	O=C(CC(=O)C1CCC1)B(O)O	O=C([CH]C(=O)C1CCC1)B(O)O + [H]	378
dimethylphosphino	CP(C)C(=O)CC(=O)C1CCC1	CP(C)C(=O)[CH]C(=O)C1CCC1 + [H]	385
aminomethyl	NCC(=O)CC(=O)C1CCC1	NCC(=O)[CH]C(=O)C1CCC1 + [H]	387
4-methylphenyl	Cc1ccc(C(=O)CC(=O)C2CCC2)cc1	Cc1ccc(C(=O)[CH]C(=O)C2CCC2)cc1 + [H]	389
cyanomethyl	N#CCC(=O)CC(=O)C1CCC1	N#CCC(=O)[CH]C(=O)C1CCC1 + [H]	393